## Geometry and vibrations (computed, isolated molecules, Å, at the energy minimum)

### CN(C)CSSCc1ccc(C(F)(F)F)cc1, C11H14F3NS2

Vibrational wavenumbers, cm⁻¹: 11, 23, 37, 43, 68, 80, 105, 130, 162, 186, 224, 229, 251, 276, 282, 326, 337, 396, 406, 418, 428, 438, 472, 513, 531, 584, 597, 622, 628, 645, 687, 761, 768, 836, 843, 854, 859, 892, 914, 975, 990, 1038, 1076, 1084, 1090, 1120, 1121, 1157, 1166, 1177, 1184, 1205, 1206, 1228, 1262, 1282, 1338, 1342, 1349, 1358, 1362, 1443, 1445, 1448, 1467, 1476, 1484, 1498, 1510, 1527, 1558, 1628, 1666, 2971, 2977, 3056, 3057, 3079, 3079, 3123, 3124, 3128, 3134, 3180, 3192, 3209, 3212
Zero-point energy: 149.6 kcal/mol
Entropy at 298.15 K (vibrations below 60 cm^-1 counted as 60): 571.0 J/(mol K)
Rotational constants (GHz): 0.583, 0.213, 0.181

31
CN(C)CSSCc1ccc(C(F)(F)F)cc1 C11H14F3NS2
H 0.2437 0.5987 -0.2803
C 0.4331 -1.4867 2.2076
C -0.1197 1.2588 -1.0650
C -0.3020 -2.0980 -0.0136
H 0.7098 -3.4276 -1.3669
F -2.1726 0.3722 3.8582
H -1.0922 1.6639 -0.7838
F -1.4448 -1.4542 4.7315
S -0.5106 0.1548 -2.5233
H 0.2697 2.8972 -3.2663
H -0.8882 -2.8975 -1.9187
H 2.8128 2.7402 -1.5627
C 2.1438 1.8818 -1.5933
H 1.6997 -2.3591 0.7197
C 0.3233 3.3030 -2.2476
H -2.3605 -1.6931 -0.4499
C -1.8558 -1.0998 1.5486
C 0.7003 -2.0176 0.9560
H 1.0008 4.1548 -2.2511
F -0.0890 0.1763 4.3763
C -1.1393 -0.4762 3.8649
N 0.7967 2.3241 -1.2874
C -1.5805 -1.6408 0.2968
C -0.8469 -1.0191 2.4986
H 1.2129 -1.4238 2.9526
H -2.8460 -0.7350 1.7787
H -0.6675 3.6503 -1.9577
H 2.4669 1.1548 -0.8503
C 0.0109 -2.5901 -1.3895
S 0.8724 -1.3296 -2.3965
H 2.2188 1.4173 -2.5857

### O=C(CCCO)SCc1ccc(Cl)cc1, C11H13ClO2S

Vibrational wavenumbers, cm⁻¹: 13, 22, 31, 48, 74, 86, 133, 172, 184, 228, 256, 269, 292, 340, 371, 380, 413, 417, 472, 506, 519, 532, 642, 652, 712, 725, 747, 821, 830, 841, 855, 870, 888, 957, 966, 987, 1013, 1036, 1072, 1094, 1109, 1119, 1120, 1181, 1192, 1198, 1232, 1233, 1276, 1278, 1311, 1321, 1340, 1380, 1403, 1440, 1454, 1458, 1463, 1477, 1531, 1534, 1622, 1646, 1736, 3017, 3047, 3053, 3068, 3074, 3104, 3117, 3136, 3177, 3198, 3212, 3214, 3863
Zero-point energy: 138.4 kcal/mol
Entropy at 298.15 K (vibrations below 60 cm^-1 counted as 60): 532.7 J/(mol K)
Rotational constants (GHz): 1.281, 0.171, 0.161

28
O=C(CCCO)SCc1ccc(Cl)cc1 C11H13ClO2S
C 2.9237 -0.9107 -2.8910
C -1.0938 1.8141 3.0561
C 0.6861 -0.4847 -0.7949
O 2.3888 -1.9557 -3.6970
H 3.5542 -2.2969 -1.4015
H 3.9403 -0.6635 -3.2064
S -1.0460 -0.8250 -0.9673
H -4.1314 0.3505 3.4207
H 1.0426 -2.4383 -1.5874
H 1.6003 -2.1679 0.0553
C -1.7235 0.8066 -0.5487
C -0.9288 1.6413 1.6866
H -2.6744 0.8623 -1.0755
C -3.0603 0.5416 1.5616
C 2.9391 -1.3987 -1.4590
H -3.8294 0.0458 0.9836
O 1.1239 0.6193 -0.5709
H 2.3116 -0.0086 -2.9735
H -1.0401 1.5424 -0.9668
H 3.3971 -0.6347 -0.8316
H -0.0288 1.9949 1.2033
Cl -2.4600 1.5554 5.3707
C -1.9087 1.0048 0.9260
C 1.5447 -1.7201 -0.9398
H -0.3375 2.3090 3.6471
C -3.2386 0.7062 2.9288
H 2.2972 -1.6325 -4.5938
C -2.2482 1.3431 3.6649

### NC(=O)CC(=O)/C=C(/O)CCl, C6H8ClNO3

Vibrational wavenumbers, cm⁻¹: 19, 27, 57, 109, 137, 178, 246, 267, 297, 376, 406, 462, 505, 527, 529, 569, 589, 620, 696, 758, 797, 843, 866, 909, 929, 962, 980, 1106, 1154, 1189, 1197, 1252, 1293, 1310, 1367, 1380, 1449, 1455, 1460, 1613, 1644, 1713, 1770, 3050, 3122, 3150, 3178, 3211, 3547, 3683, 3703
Zero-point energy: 89.6 kcal/mol
Entropy at 298.15 K (vibrations below 60 cm^-1 counted as 60): 449.3 J/(mol K)
Rotational constants (GHz): 2.558, 0.364, 0.329

19
NC(=O)CC(=O)/C=C(/O)CCl C6H8ClNO3
C -0.3527 -0.1548 2.5622
H -2.7244 -0.2461 2.9291
H 0.2833 0.7229 2.5618
N 2.3919 -0.3862 -2.0494
C -1.4641 -0.0120 1.5493
C -1.2369 0.1964 0.2323
C 1.1665 -0.2518 -2.6087
Cl -0.9817 -0.3696 4.2218
H -2.0952 0.2789 -0.4175
H 2.4971 -0.1711 -1.0706
O 0.8635 -0.7095 -3.6930
H 3.0309 -1.0155 -2.5005
O -2.7254 -0.1045 1.9712
C 0.0946 0.3097 -0.3307
C 0.1749 0.5952 -1.8180
O 1.1170 0.2103 0.3462
H -0.7912 0.4855 -2.3002
H 0.4869 1.6382 -1.9178
H 0.2648 -1.0160 2.3326

### COO/C=C/CCl, C4H7ClO2

Vibrational wavenumbers, cm⁻¹: 52, 75, 111, 195, 241, 296, 334, 405, 475, 663, 720, 826, 831, 902, 949, 1036, 1106, 1149, 1184, 1205, 1220, 1277, 1315, 1345, 1455, 1479, 1496, 1519, 1717, 3038, 3094, 3125, 3147, 3155, 3192, 3228
Zero-point energy: 68.0 kcal/mol
Entropy at 298.15 K (vibrations below 60 cm^-1 counted as 60): 380.9 J/(mol K)
Rotational constants (GHz): 4.752, 0.889, 0.801

14
COO/C=C/CCl C4H7ClO2
H -1.1298 -2.6715 -1.3578
H 2.6865 1.2115 1.0094
H -2.5203 -1.5593 -1.2450
Cl 1.5451 0.2891 2.8276
H 1.1847 -0.4888 -0.1515
C -1.4730 -1.7074 -0.9896
C 0.8426 0.4692 0.2065
C -0.2717 1.0213 -0.2691
H -0.6493 1.9792 0.0647
C 1.6295 1.1654 1.2518
H 1.2585 2.1681 1.4405
O -1.1174 0.5313 -1.2144
H -1.3294 -1.6463 0.0887
O -0.6561 -0.7618 -1.6619

### COO/C=C\CCl, C4H7ClO2

Vibrational wavenumbers, cm⁻¹: 25, 62, 78, 197, 231, 254, 370, 436, 530, 614, 728, 802, 854, 939, 950, 1012, 1036, 1118, 1184, 1209, 1223, 1262, 1292, 1409, 1454, 1478, 1495, 1519, 1704, 3031, 3103, 3115, 3145, 3171, 3198, 3216
Zero-point energy: 67.8 kcal/mol
Entropy at 298.15 K (vibrations below 60 cm^-1 counted as 60): 385.0 J/(mol K)
Rotational constants (GHz): 4.195, 0.988, 0.864

14
COO/C=C\CCl C4H7ClO2
O 0.5470 0.1453 1.1330
C 0.1558 -1.5261 -0.4702
C 0.4347 2.2724 0.2936
C -1.2982 -1.6034 -0.1797
Cl -2.2432 -1.2851 -1.6769
H 0.5695 -2.2104 -1.1966
O 1.2839 1.3956 1.0141
C 0.9834 -0.6673 0.1233
H -1.5997 -2.5918 0.1529
H -1.6039 -0.8629 0.5504
H 0.2180 1.8785 -0.7000
H -0.4895 2.4497 0.8408
H 2.0385 -0.5901 -0.0957
H 1.0037 3.1956 0.2111